Bond lengths and angles, computed (gas phase, atoms numbered as in the SMILES, hydrogens last):

O=C[C@@]12CCNC[C@H]1C[C@H](C(=O)O)CC2:

bond: length (Å)
- O1=C2: 1.207
- C2-C3: 1.516
- C3-C4: 1.536
- C4-C5: 1.529
- C5-N6: 1.458
- N6-C7: 1.460
- C7-C8: 1.529
- C8-C9: 1.525
- C9-C10: 1.535
- C10-C11: 1.512
- C11=O12: 1.205
- C11-O13: 1.351
- C10-C14: 1.528
- C14-C15: 1.528
- C8-C3: 1.535
- C15-C3: 1.535

angle: value (degrees)
- O1-C2-C3: 127.6
- C2-C3-C4: 106.4
- C2-C3-C8: 114.6
- C2-C3-C15: 106.4
- C4-C3-C8: 109.1
- C4-C3-C15: 110.8
- C8-C3-C15: 109.6
- C3-C4-C5: 111.3
- C4-C5-N6: 113.9
- C5-N6-C7: 111.8
- N6-C7-C8: 113.3
- C7-C8-C9: 113.5
- C7-C8-C3: 111.6
- C9-C8-C3: 112.1

O=C[C@@]12CCSC[C@@H]1CC[C@H](Cl)CC2:

bond: length (Å)
- O1=C2: 1.207
- C2-C3: 1.518
- C3-C4: 1.536
- C4-C5: 1.520
- C5-S6: 1.803
- S6-C7: 1.805
- C7-C8: 1.530
- C8-C9: 1.535
- C9-C10: 1.526
- C10-C11: 1.520
- C11-Cl12: 1.809
- C11-C13: 1.526
- C13-C14: 1.528
- C8-C3: 1.536
- C14-C3: 1.547

angle: value (degrees)
- O1-C2-C3: 125.9
- C2-C3-C4: 108.2
- C2-C3-C8: 110.2
- C2-C3-C14: 104.7
- C4-C3-C8: 113.9
- C4-C3-C14: 106.4
- C8-C3-C14: 112.8
- C3-C4-C5: 114.8
- C4-C5-S6: 111.2
- C5-S6-C7: 95.4
- S6-C7-C8: 114.1
- C7-C8-C9: 112.6
- C7-C8-C3: 112.0
- C9-C8-C3: 113.3

O=C[C@@]12CCSC[C@H]1CC[C@H](Cl)CC2:

bond: length (Å)
- O1=C2: 1.207
- C2-C3: 1.516
- C3-C4: 1.538
- C4-C5: 1.522
- C5-S6: 1.804
- S6-C7: 1.807
- C7-C8: 1.529
- C8-C9: 1.537
- C9-C10: 1.529
- C10-C11: 1.519
- C11-Cl12: 1.802
- C11-C13: 1.523
- C13-C14: 1.532
- C8-C3: 1.536
- C14-C3: 1.551

angle: value (degrees)
- O1-C2-C3: 126.8
- C2-C3-C4: 107.1
- C2-C3-C8: 113.6
- C2-C3-C14: 103.7
- C4-C3-C8: 110.6
- C4-C3-C14: 109.2
- C8-C3-C14: 112.3
- C3-C4-C5: 113.3
- C4-C5-S6: 112.8
- C5-S6-C7: 98.0
- S6-C7-C8: 112.3
- C7-C8-C9: 112.1
- C7-C8-C3: 112.6
- C9-C8-C3: 113.5

O=C[C@@]12CNCO[C@@]1(OC(F)(F)F)CC[C@@H]2[C@H](CO)B(O)O:

bond: length (Å)
- O1=C2: 1.207
- C2-C3: 1.527
- C3-C4: 1.533
- C4-N5: 1.465
- N5-C6: 1.422
- C6-O7: 1.459
- O7-C8: 1.374
- C8-O9: 1.470
- O9-C10: 1.340
- C10-F11: 1.341
- C10-F12: 1.328
- C10-F13: 1.330
- C8-C14: 1.509
- C14-C15: 1.536
- C15-C16: 1.568
- C16-C17: 1.535
- C17-C18: 1.532
- C18-O19: 1.432
- C17-B20: 1.595
- B20-O21: 1.360
- B20-O22: 1.364
- C8-C3: 1.542
- C16-C3: 1.570

angle: value (degrees)
- O1-C2-C3: 124.3
- C2-C3-C4: 108.2
- C2-C3-C8: 108.9
- C2-C3-C16: 103.2
- C4-C3-C8: 107.6
- C4-C3-C16: 125.0
- C8-C3-C16: 103.1
- C3-C4-N5: 109.7
- C4-N5-C6: 114.4
- N5-C6-O7: 114.5
- C6-O7-C8: 111.0
- O7-C8-O9: 110.1
- O7-C8-C14: 115.3
- O7-C8-C3: 113.0

O=C[C@@]12CNCO[C@@]1(OC(F)(F)F)CC[C@H]2[C@@H](CO)B(O)O:

bond: length (Å)
- O1=C2: 1.208
- C2-C3: 1.521
- C3-C4: 1.530
- C4-N5: 1.466
- N5-C6: 1.421
- C6-O7: 1.466
- O7-C8: 1.372
- C8-O9: 1.468
- O9-C10: 1.337
- C10-F11: 1.332
- C10-F12: 1.343
- C10-F13: 1.326
- C8-C14: 1.516
- C14-C15: 1.544
- C15-C16: 1.560
- C16-C17: 1.539
- C17-C18: 1.535
- C18-O19: 1.414
- C17-B20: 1.584
- B20-O21: 1.367
- B20-O22: 1.364
- C8-C3: 1.545
- C16-C3: 1.549

angle: value (degrees)
- O1-C2-C3: 124.1
- C2-C3-C4: 109.7
- C2-C3-C8: 108.9
- C2-C3-C16: 107.1
- C4-C3-C8: 107.7
- C4-C3-C16: 122.0
- C8-C3-C16: 100.6
- C3-C4-N5: 109.0
- C4-N5-C6: 114.3
- N5-C6-O7: 114.8
- C6-O7-C8: 110.8
- O7-C8-O9: 110.0
- O7-C8-C14: 115.3
- O7-C8-C3: 112.8

O=C[C@@]12CNCO[C@@]1(OC(F)(F)F)CC[C@H]2[C@H](CO)B(O)O:

bond: length (Å)
- O1=C2: 1.213
- C2-C3: 1.522
- C3-C4: 1.532
- C4-N5: 1.466
- N5-C6: 1.425
- C6-O7: 1.460
- O7-C8: 1.378
- C8-O9: 1.462
- O9-C10: 1.340
- C10-F11: 1.331
- C10-F12: 1.340
- C10-F13: 1.326
- C8-C14: 1.516
- C14-C15: 1.544
- C15-C16: 1.561
- C16-C17: 1.538
- C17-C18: 1.533
- C18-O19: 1.416
- C17-B20: 1.590
- B20-O21: 1.356
- B20-O22: 1.371
- C8-C3: 1.540
- C16-C3: 1.550

angle: value (degrees)
- O1-C2-C3: 122.8
- C2-C3-C4: 108.4
- C2-C3-C8: 108.3
- C2-C3-C16: 108.8
- C4-C3-C8: 107.7
- C4-C3-C16: 121.6
- C8-C3-C16: 101.3
- C3-C4-N5: 109.0
- C4-N5-C6: 114.1
- N5-C6-O7: 114.9
- C6-O7-C8: 110.8
- O7-C8-O9: 110.1
- O7-C8-C14: 115.3
- O7-C8-C3: 112.0